Enthalpies of isomers (calculated, gas phase, 298.15 K):

C7H15N3O (±0.9 kJ/mol)

isomer                        relative enthalpy (kJ/mol)
NN[C@@H]1CCC[C@@H](/C=N\O)C1  0.0
NN[C@@H]1CCC[C@H](/C=N/O)C1   0.2
NN[C@@H]1CCC[C@H](/C=N\O)C1   5.1
NN[C@@H]1CCC[C@@H](/C=N/O)C1  8.2

C7H7NO (±0.8 kJ/mol)

isomer                 relative enthalpy (kJ/mol)
C#C/C=C\[C@@H](O)CC#N  0.0
C#C/C=C/[C@@H](O)CC#N  2.3

C13H12F4O (±3 kJ/mol)

isomer                                  relative enthalpy (kJ/mol)
Fc1ccc([C@@H]2C=CCC[C@H]2OC(F)(F)F)cc1  0.0
C=CO[C@@H](/C=C/c1ccc(C(F)(F)F)cc1)CF   123.4
C=C[C@@H](OC/C=C/c1ccc(F)cc1)C(F)(F)F   132.6

C3H4FNO3 (±1.5 kJ/mol)

isomer                        relative enthalpy (kJ/mol)
O=CN(CF)C(=O)O                0.0
O=CN[C@@H](F)C(=O)O           17.2
O=C(CO)O/N=C\F                259.7
O=N[C@@H](CF)C(=O)O           276.6
O=C(CCF)[N+](=O)[O-]          371.2
O=[N+]([O-])/C=C(\O)CF        375.8
O=NOCC(=O)CF                  379.0
O=C(CF)C[N+](=O)[O-]          381.0
O=C[C@@H](CF)[N+](=O)[O-]     395.4
O=[N+]([O-])[C@@H](O)/C=C/F   409.6
O=[N+]([O-])/C=C/OCF          434.6
O=[N+]([O-])[C@@H]1O[C@H]1CF  475.7

C6H10ClNO2 (±0.8 kJ/mol)

isomer               relative enthalpy (kJ/mol)
CN(/C=C/Cl)CCC(=O)O  0.0
CN(/C=C\Cl)CCC(=O)O  6.5

C12H13Cl (±1 kJ/mol)

isomer                   relative enthalpy (kJ/mol)
Cc1ccc(/C=C/C=C/CCl)cc1  0.0
Cc1ccc(/C=C/C=C\CCl)cc1  5.9
Cc1ccc(/C=C\C=C\CCl)cc1  9.7
Cc1ccc(/C=C\C=C/CCl)cc1  16.1

C18H30N2O2S2 (±4 kJ/mol)

isomer                                                                    relative enthalpy (kJ/mol)
C[C@@H]1O[C@@H]2[C@@H](C[C@@H]3CCCN[C@@H]32)C[C@H](NC(=O)[C@H]2CCCCS2)S1  0.0
COC[C@@H](CNC1CCCCC1)[C@@H]1CSC[C@@H]1COc1nccs1                           120.0

C9H14O2Si (±0.9 kJ/mol)

isomer                    relative enthalpy (kJ/mol)
C[Si](C)(C)O/C=C\c1ccco1  0.0
C[Si](C)(C)O/C=C/c1ccco1  3.2